# Electron affinities of radicals, computed (isolated molecules, 298.15 K, ±0.5 kcal/mol)

radical	anion	electron affinity (kcal/mol)
CCOC(=O)[C](N)SC	CCOC(=O)[C-](N)SC	29.6
COC(=O)[C](N)C(C)=O	COC(=O)[C-](N)C(C)=O	41.3
COC(=O)C([NH])C(C)=O	COC(=O)C([NH-])C(C)=O	37.0
[CH2]C(=O)C(N)C(=O)OC	[CH2-]C(=O)C(N)C(=O)OC	53.6
COC(=O)[C](N)C(C)C	COC(=O)[C-](N)C(C)C	21.4
COC(=O)C([NH])C(C)C	COC(=O)C([NH-])C(C)C	29.1
COC(=O)[C](N)C=O	COC(=O)[C-](N)C=O	43.5
COC(=O)C([NH])C=O	COC(=O)C([NH-])C=O	43.1
COC(=O)[C](N)N	COC(=O)[C-](N)N	14.7
COC(=O)C([NH])N	COC(=O)C([NH-])N	35.0
COC(=O)[C](N)N(C)C	COC(=O)[C-](N)N(C)C	19.7
COC(=O)C([NH])N(C)C	COC(=O)C([NH-])N(C)C	34.4
CO[C](N)C(=O)OC	COC(=O)[C-](N)OC	20.8
COC(=O)C([NH])OC	COC(=O)C([NH-])OC	41.2
COC(=O)[C](N)S	COC(=O)[C-](N)S	29.7
COC(=O)C(N)[S]	COC(=O)C(N)[S-]	59.2
CO[C](N)C(=O)OCF	CO[C-](N)C(=O)OCF	29.7
COC([NH])C(=O)OCF	COC([NH-])C(=O)OCF	44.4
CO[C](N)C(=O)OCN	CO[C-](N)C(=O)OCN	23.0
COC([NH])C(=O)OCN	COC([NH-])C(=O)OCN	42.2
CO[C](N)C(=O)OCO	CO[C-](N)C(=O)OCO	29.1
COC([NH])C(=O)OCO	COC([NH-])C(=O)OCO	43.6